Electron affinities of radicals, computed (isolated molecules, 298.15 K, ±0.5 kcal/mol)

| radical | anion | electron affinity (kcal/mol) |
| --- | --- | --- |
| [NH]CC1CC(=O)NC1=O | [NH-]CC1CC(=O)NC1=O | 33.3 |
| [NH]CC1C(=O)NC(=O)C1c1ccccc1 | [NH-]CC1C(=O)NC(=O)C1c1ccccc1 | 36.8 |
| [NH]c1ccc(C2CC(=O)NC2=O)cc1 | [NH-]c1ccc(C2CC(=O)NC2=O)cc1 | 46.0 |
| [NH]c1ccc(C2C(=O)NC(=O)C2C(F)F)cc1 | [NH-]c1ccc(C2C(=O)NC(=O)C2C(F)F)cc1 | 47.2 |
| Nc1ccc([C]2CC(=O)NC2=O)cc1 | Nc1ccc([C-]2CC(=O)NC2=O)cc1 | 47.4 |
| NC[C]1CC(=O)NC1=O | NC[C-]1CC(=O)NC1=O | 49.3 |
| Nc1ccc(C2[CH]C(=O)NC2=O)cc1 | Nc1ccc(C2[CH-]C(=O)NC2=O)cc1 | 52.0 |
| Nc1ccc([C]2C(=O)NC(=O)C2C(F)F)cc1 | Nc1ccc([C-]2C(=O)NC(=O)C2C(F)F)cc1 | 52.4 |
| NC[C]1C(=O)NC(=O)C1CCO | NC[C-]1C(=O)NC(=O)C1CCO | 53.7 |
| NC[C]1C(=O)NC(=O)C1c1ccccc1 | NC[C-]1C(=O)NC(=O)C1c1ccccc1 | 53.8 |
| NCC1[C](CCO)C(=O)NC1=O | NCC1C(=O)NC(=O)[C-]1CCO | 54.0 |
| NCC1[CH]C(=O)NC1=O | NCC1[CH-]C(=O)NC1=O | 54.0 |
| O=C(O)[CH]C1CC(=O)NC1=O | O=C(O)[CH-]C1CC(=O)NC1=O | 54.8 |
| NCC1[C](c2ccccc2)C(=O)NC1=O | NCC1C(=O)NC(=O)[C-]1c1ccccc1 | 56.3 |
| O=C(O)CC1[CH]C(=O)NC1=O | O=C(O)CC1[CH-]C(=O)NC1=O | 63.7 |
| O=C(O)C[C]1CC(=O)NC1=O | O=C(O)C[C-]1CC(=O)NC1=O | 65.0 |
| NCC1C(=O)NC(=O)C1CC[O] | NCC1C(=O)NC(=O)C1CC[O-] | 65.0 |
| Nc1ccc(C2[C](C(F)F)C(=O)NC2=O)cc1 | Nc1ccc(C2C(=O)NC(=O)[C-]2C(F)F)cc1 | 66.1 |
| [O]C(=O)CC1CC(=O)NC1=O | O=C([O-])CC1CC(=O)NC1=O | 91.9 |
| NCC1CC(=O)[N]C1=O | NCC1CC(=O)[N-]C1=O | 95.1 |
| NCC1C(=O)[N]C(=O)C1c1ccccc1 | NCC1C(=O)[N-]C(=O)C1c1ccccc1 | 97.1 |
| NCC1C(=O)[N]C(=O)C1CCO | NCC1C(=O)[N-]C(=O)C1CCO | 102.7 |
| O=C(O)CC1CC(=O)[N]C1=O | O=C(O)CC1CC(=O)[N-]C1=O | 109.3 |